Conformers, calculated (gas phase, atoms numbered as in the SMILES, hydrogens last, machine-learned potential, ±0.1 kcal/mol)

**CC(=O)OC/C=N\CC(N)=O**

{"conformer": "1", "shape": "C1-C2-O4-C5 -179°; C2-O4-C5-C6 65°; O4-C5-C6-N7 50°; C6-N7-C8-C9 -101°; N7-C8-C9-N10 -17°", "energy_above_the_lowest_kcal_per_mol": 0.00}
{"conformer": "2", "shape": "C1-C2-O4-C5 -180°; C2-O4-C5-C6 -179°; O4-C5-C6-N7 -179°; C6-N7-C8-C9 -179°; N7-C8-C9-N10 -1°", "energy_above_the_lowest_kcal_per_mol": 0.07}
{"conformer": "3", "shape": "C1-C2-O4-C5 -176°; C2-O4-C5-C6 150°; O4-C5-C6-N7 -59°; C6-N7-C8-C9 104°; N7-C8-C9-N10 27°", "energy_above_the_lowest_kcal_per_mol": 0.99}
{"conformer": "4", "shape": "C1-C2-O4-C5 180°; C2-O4-C5-C6 69°; O4-C5-C6-N7 67°; C6-N7-C8-C9 -175°; N7-C8-C9-N10 -1°", "energy_above_the_lowest_kcal_per_mol": 1.05}

**CC(C)(C)[C@H]1CC[C@@H](/C=C(/NN)N(N)c2cccnn2)CC1**

{"conformer": "1", "shape": "C1-C2-C5-C6 179°; C7-C8-C9-C10 150°; C9-C10-N11-N12 14°; C10-N11-N12-H40 -159°; C9-C10-N13-N14 82°; C2 on C5 equatorial; C9 on C8 axial; hydrogen bond N11-H···N20 2.29 Å", "energy_above_the_lowest_kcal_per_mol": 0.00}
{"conformer": "2", "shape": "C1-C2-C5-C6 166°; C7-C8-C9-C10 -128°; C9-C10-N11-N12 21°; C10-N11-N12-H40 34°; C9-C10-N13-N14 -131°", "energy_above_the_lowest_kcal_per_mol": 2.19}
{"conformer": "3", "shape": "C1-C2-C5-C6 167°; C7-C8-C9-C10 -130°; C9-C10-N11-N12 114°; C10-N11-N12-H40 -22°; C9-C10-N13-N14 121°", "energy_above_the_lowest_kcal_per_mol": 2.60}
{"conformer": "4", "shape": "C1-C2-C5-C6 -72°; C7-C8-C9-C10 -130°; C9-C10-N11-N12 13°; C10-N11-N12-H40 -79°; C9-C10-N13-N14 99°", "energy_above_the_lowest_kcal_per_mol": 3.01}
{"conformer": "5", "shape": "C1-C2-C5-C6 49°; C7-C8-C9-C10 -129°; C9-C10-N11-N12 136°; C10-N11-N12-H40 169°; C9-C10-N13-N14 130°", "energy_above_the_lowest_kcal_per_mol": 3.75}